Computed isomers (isolated molecules, 298.15 K):

C7H16N4OS (±1 kJ/mol)

| isomer | relative enthalpy (kJ/mol) |
| --- | --- |
| NN[C@H]1CC[C@H](NC/C=N\O)SC1 | 4 |
| NN[C@H]1CC[C@@H](NC/C=N/O)SC1 | 2 |
| NN[C@H]1CC[C@H](NC/C=N/O)SC1 | 1 |
| NN[C@H]1CC[C@@H](NC/C=N\O)SC1 | 0 |

C17H26N4O2 (±1.4 kJ/mol)

| isomer | relative enthalpy (kJ/mol) |
| --- | --- |
| C[C@H](CNc1cc2c(cn1)COCN2)N1COC[C@@H]2CCC[C@H]21 | 13 |
| C[C@H](CNc1cc2c(cn1)COCN2)N1COC[C@H]2CCC[C@@H]21 | 13 |
| C[C@H](CNc1cc2c(cn1)COCN2)N1COC[C@H]2CCC[C@H]21 | 6 |
| C[C@H](CNc1cc2c(cn1)COCN2)N1COC[C@@H]2CCC[C@@H]21 | 0 |

C13H18FN3S (±1.2 kJ/mol)

| isomer | relative enthalpy (kJ/mol) |
| --- | --- |
| CS[C@]1(C)CCC[C@H]2c3cnnc(F)c3CN[C@H]21 | 7 |
| CS[C@]1(C)CCC[C@H]2c3cnnc(F)c3CN[C@@H]21 | 4 |
| CS[C@]1(C)CCC[C@@H]2c3cnnc(F)c3CN[C@H]21 | 2 |
| CS[C@]1(C)CCC[C@@H]2c3cnnc(F)c3CN[C@@H]21 | 0 |

C5H7N (±0.7 kJ/mol)

| isomer | relative enthalpy (kJ/mol) |
| --- | --- |
| C#CC/C=C/N | 3 |
| C#CC/C=C\N | 0 |

C11H13Cl2NS3 (±1.1 kJ/mol)

| isomer | relative enthalpy (kJ/mol) |
| --- | --- |
| Cl/C(=C/[C@]1(Cl)CCCSCSC1)c1cscn1 | 19 |
| Cl/C(=C\[C@]1(Cl)CCCSCSC1)c1cscn1 | 0 |

C12H14O2 (±1 kJ/mol)

| isomer | relative enthalpy (kJ/mol) |
| --- | --- |
| COC(=O)C/C=C\Cc1ccccc1 | 4 |
| COC(=O)C/C=C/Cc1ccccc1 | 0 |

C8H10O5 (±1 kJ/mol)

| isomer | relative enthalpy (kJ/mol) |
| --- | --- |
| COC(=O)[C@H]1C[C@H](C(C)=O)C(=O)O1 | 2 |
| COC(=O)[C@H]1C[C@@H](C(C)=O)C(=O)O1 | 0 |

C11H11Br (±2 kJ/mol)

| isomer | relative enthalpy (kJ/mol) |
| --- | --- |
| C#C[C@H](Br)CCc1ccccc1 | 88 |
| BrCC=C=CCc1ccccc1 | 80 |
| Br[C@H]1C[C@H]1/C=C/c1ccccc1 | 57 |
| C=Cc1cccc(/C=C/CBr)c1 | 13 |
| Cc1ccc(/C=C/C=C\Br)cc1 | 0 |